Calculated positions (Å) and forces (eV/Å, ±0.009), distorted molecules. Atoms in the order of the SMILES, hydrogens last

**CC(C)(C)[C@@H]1CC[C@@H]([N+](=O)[O-])C1**

Energy above the relaxed shape: 4.582 eV

29
positions, forces
C 1.752 -1.395 0.745 2.590 4.041 5.402
C 1.188 0.104 0.918 -0.130 -2.190 -1.426
C 2.150 1.076 0.296 1.996 1.947 0.601
C 0.938 0.338 2.373 10.370 15.470 -7.445
C -0.135 0.234 0.163 -1.148 -2.371 -1.385
C -1.244 -0.747 0.594 1.559 -1.825 -1.987
C -2.323 -0.539 -0.492 -2.509 2.236 2.377
C -1.595 -0.262 -1.823 0.612 -1.188 3.063
N -2.133 0.876 -2.429 -0.634 0.943 -1.459
O -2.724 0.672 -3.454 -1.341 -0.240 -1.949
O -1.969 1.965 -1.962 0.426 1.635 1.239
C -0.181 -0.036 -1.413 4.418 1.802 1.126
H 2.861 -1.279 1.318 -2.921 -0.807 -1.146
H 2.031 -1.547 -0.192 0.694 -1.168 -4.159
H 1.126 -2.108 1.228 -0.137 -0.640 0.120
H 1.857 2.158 0.255 -0.395 -0.910 0.530
H 2.401 0.907 -0.726 -0.200 -0.768 -0.909
H 3.178 1.120 0.760 -1.037 -0.334 0.111
H 0.485 -0.224 2.802 -10.141 -11.956 8.519
H 0.389 1.471 2.380 1.519 -2.963 0.614
H 1.956 0.386 2.949 -1.674 0.359 -1.090
H -0.570 1.169 0.326 -0.343 1.895 0.261
H -0.810 -1.831 0.614 -0.984 1.755 -0.177
H -1.542 -0.497 1.554 -1.028 0.182 1.813
H -3.131 -1.309 -0.524 0.865 0.428 -0.213
H -2.953 0.505 -0.124 1.789 -2.732 -1.224
H -1.769 -1.072 -2.463 0.132 -0.890 -1.067
H 0.427 0.913 -1.883 -1.768 -2.630 0.434
H 0.426 -0.980 -1.495 -0.578 0.919 -0.575

Bond to hydrogen, length, relaxed length, force on H away from its neighbour:
C1–H13 1.254 1.090 -3.182
C1–H14 0.989 1.090 4.314
C1–H15 1.065 1.090 0.564
C3–H16 1.122 1.091 -0.794
C3–H17 1.066 1.090 0.946
C3–H18 1.129 1.091 -0.912
C4–H19 0.840 1.091 17.825
C4–H20 1.259 1.090 -3.325
C4–H21 1.171 1.090 -1.977
C5–H22 1.044 1.095 1.881
C6–H23 1.168 1.093 -1.998
C6–H24 1.036 1.089 2.020
C7–H25 1.117 1.088 -0.915
C7–H26 1.274 1.090 -3.478
C8–H27 1.047 1.084 1.319
C12–H28 1.221 1.087 -3.091
C12–H29 1.125 1.091 -1.041

**N[C@@](O)(CBr)c1ccc(Cl)cc1**

Energy above the relaxed shape: 1.087 eV

21
positions, forces
N 0.616 -0.778 2.073 0.562 -1.333 0.276
C 0.346 -1.077 0.657 3.311 0.805 1.599
O 1.503 -1.828 0.059 -1.459 1.830 -0.260
C -0.881 -1.823 0.579 -0.724 -3.404 -1.781
Br -0.680 -3.682 1.486 -0.167 1.086 -0.427
C 0.124 0.256 -0.111 1.125 -2.142 0.312
C 0.604 0.307 -1.420 -2.123 3.334 1.325
C 0.330 1.471 -2.144 1.592 -1.683 -0.787
C -0.377 2.449 -1.510 0.079 1.898 -4.110
Cl -0.738 3.898 -2.431 0.078 0.006 -0.019
C -0.889 2.366 -0.307 -0.633 0.094 4.070
C -0.560 1.297 0.491 -0.248 -1.708 -0.018
H 0.717 -1.716 2.613 0.011 2.306 -1.261
H 1.491 -0.227 2.109 -0.650 -0.749 0.216
H 1.547 -2.698 0.450 -0.344 -0.266 0.351
H -1.717 -1.393 1.059 -0.731 0.473 0.393
H -1.053 -2.127 -0.481 -0.232 0.302 0.959
H 1.229 -0.397 -1.772 1.703 -2.483 -1.224
H 0.774 1.546 -3.155 -0.620 0.385 0.753
H -1.403 3.152 0.186 -0.526 0.793 -0.193
H -0.897 1.130 1.510 0.000 0.453 -0.172

Bond to hydrogen, length, relaxed length, force on H away from its neighbour:
N1–H13 1.087 1.013 -2.615
N1–H14 1.035 1.012 -0.941
O3–H15 0.955 0.964 0.370
C4–H16 1.056 1.084 0.950
C4–H17 1.116 1.083 -0.957
C7–H18 1.005 1.079 3.227
C8–H19 1.107 1.080 -0.910
C11–H20 1.061 1.079 0.753
C12–H21 1.086 1.081 -0.231

**O=C1C[C@@H](S)CN1[N+](=O)[O-]**

Energy above the relaxed shape: 2.069 eV

16
positions, forces
O 2.255 -1.004 -0.147 7.372 -3.560 -0.101
C 1.230 -0.533 -0.171 -3.038 1.405 -0.058
C 0.192 -0.852 -1.150 0.985 0.861 -2.916
C -0.760 0.244 -1.066 -3.816 -0.864 3.622
S -2.565 -0.060 -1.451 0.854 1.101 -0.812
C -0.682 0.583 0.513 0.908 3.620 -2.725
N 0.757 0.369 0.709 -3.168 3.469 1.510
N 1.296 0.799 1.944 8.711 -6.724 -5.405
O 2.524 0.406 2.058 -2.168 1.971 -0.413
O 0.626 1.085 2.786 -5.764 3.484 5.780
H -0.212 -1.762 -0.867 -0.884 -1.938 0.315
H 0.698 -0.916 -2.138 -0.482 -0.337 0.640
H -0.624 1.048 -1.687 1.120 2.088 -1.014
H -2.605 -1.182 -0.830 -0.228 -1.486 0.812
H -1.234 -0.008 1.153 -1.341 -1.681 0.951
H -1.049 1.655 0.688 0.940 -1.411 -0.186

Bond to hydrogen, length, relaxed length, force on H away from its neighbour:
C3–H11 1.035 1.092 2.135
C3–H12 1.112 1.086 -0.769
C4–H13 1.025 1.090 2.401
S5–H14 1.283 1.340 1.700
C6–H15 1.031 1.091 2.271
C6–H16 1.147 1.085 -1.649

**CP(C)[C@@H]1O[C@@H]1C(N)=O**

Energy above the relaxed shape: 0.331 eV

19
positions, forces
C -1.167 -1.014 1.346 0.010 0.033 0.006
P -0.506 -0.881 -0.362 -0.140 -0.014 -0.190
C -2.077 -0.890 -1.312 -0.016 -0.085 0.017
C -0.239 0.932 -0.333 -1.314 -1.021 -0.453
O 0.727 1.487 -1.249 0.071 -0.521 -1.230
C 1.026 1.421 0.096 0.203 5.055 2.848
C 2.141 0.645 0.643 0.599 -1.300 -0.198
N 2.877 0.060 -0.325 0.353 -0.152 0.063
O 2.341 0.533 1.838 -0.097 0.210 -0.074
H -0.355 -0.855 2.055 0.003 0.002 0.009
H -1.960 -0.291 1.538 -0.005 0.001 0.004
H -1.563 -2.018 1.496 0.004 -0.002 -0.010
H -2.813 -0.203 -0.892 0.005 0.000 -0.003
H -1.877 -0.613 -2.346 0.003 0.002 -0.002
H -2.493 -1.897 -1.308 -0.009 0.019 -0.009
H -1.125 1.556 -0.224 0.122 0.044 0.165
H 0.991 2.493 0.611 0.148 -2.289 -0.906
H 3.541 -0.642 -0.053 0.050 0.048 -0.046
H 2.534 0.083 -1.269 0.010 -0.030 0.009

Bond to hydrogen, length, relaxed length, force on H away from its neighbour:
C1–H10 1.090 1.090 0.008
C1–H11 1.090 1.090 0.005
C1–H12 1.090 1.090 -0.001
C3–H13 1.091 1.091 -0.005
C3–H14 1.089 1.089 0.003
C3–H15 1.090 1.090 -0.014
C4–H16 1.089 1.089 -0.058
C6–H17 1.190 1.082 -2.459
N8–H18 1.004 1.004 -0.013
N8–H19 1.005 1.005 -0.013